## Geometry and vibrations (calculated, gas phase, Å, at the energy minimum)

### C#CCC[C@H](C)OC(=O)C[N+](=O)[O-], C8H11NO4

24
C#CCC[C@H](C)OC(=O)C[N+](=O)[O-] C8H11NO4
C 0.956 3.244 -0.924
C 0.033 2.663 -0.409
C -1.072 1.914 0.185
C -1.537 0.760 -0.708
C -0.435 -0.223 -1.037
C -0.904 -1.392 -1.871
O 0.042 -0.713 0.249
C 1.300 -1.124 0.303
O 2.073 -1.195 -0.613
C 1.704 -1.538 1.706
N 0.667 -1.186 2.712
O 0.647 -0.028 3.098
O -0.095 -2.070 3.065
H 1.769 3.767 -1.363
H -1.909 2.589 0.366
H -0.758 1.526 1.155
H -1.922 1.153 -1.650
H -2.352 0.231 -0.211
H 0.401 0.285 -1.515
H -1.291 -1.029 -2.822
H -1.697 -1.931 -1.355
H -0.081 -2.073 -2.074
H 1.845 -2.613 1.739
H 2.615 -1.013 1.974

Harmonic vibrations (cm^-1): 20, 24, 51, 61, 78, 109, 120, 191, 215, 227, 252, 331, 350, 389, 437, 456, 467, 565, 580, 611, 645, 655, 700, 772, 817, 848, 884, 945, 968, 974, 999, 1015, 1049, 1104, 1140, 1170, 1224, 1233, 1279, 1312, 1340, 1346, 1370, 1400, 1414, 1418, 1422, 1455, 1481, 1489, 1498, 1510, 1620, 1806, 2174, 3047, 3050, 3057, 3092, 3100, 3108, 3120, 3130, 3141, 3193, 3463
Zero-point energy: 118.0 kcal/mol
Entropy at 298.15 K (vibrations below 60 cm^-1 counted as 60): 498.1 J/(mol K)
Rotational constants (GHz): 0.992, 0.563, 0.494

### C#CCC[C@H](C)OC(=O)Cc1ccncc1, C13H15NO2

31
C#CCC[C@H](C)OC(=O)Cc1ccncc1 C13H15NO2
C -0.252 -0.896 -3.189
C 0.022 0.059 -2.505
C 0.309 1.216 -1.659
C -0.964 1.892 -1.140
C -1.850 0.958 -0.342
C -3.086 1.631 0.210
O -1.029 0.479 0.751
C -1.254 -0.774 1.172
O -2.168 -1.466 0.808
C -0.167 -1.202 2.132
C 1.174 -1.151 1.446
C 1.405 -1.888 0.288
C 2.634 -1.777 -0.348
N 3.632 -1.003 0.090
C 3.404 -0.306 1.205
C 2.205 -0.343 1.909
H -0.483 -1.735 -3.797
H 0.922 0.893 -0.816
H 0.898 1.936 -2.227
H -1.547 2.274 -1.979
H -0.683 2.742 -0.515
H -2.125 0.094 -0.944
H -3.686 0.917 0.771
H -2.808 2.456 0.865
H -3.690 2.023 -0.607
H -0.171 -0.534 2.992
H -0.403 -2.210 2.464
H 0.635 -2.522 -0.129
H 2.827 -2.332 -1.257
H 4.219 0.316 1.552
H 2.081 0.257 2.800

Harmonic vibrations (cm^-1): 18, 22, 41, 44, 62, 107, 112, 171, 203, 214, 230, 254, 312, 331, 349, 382, 405, 434, 473, 492, 542, 580, 636, 641, 650, 679, 719, 763, 799, 813, 844, 868, 879, 885, 944, 961, 974, 980, 1002, 1003, 1009, 1049, 1093, 1106, 1110, 1140, 1169, 1172, 1230, 1231, 1244, 1261, 1277, 1302, 1326, 1344, 1363, 1374, 1402, 1413, 1422, 1447, 1474, 1480, 1484, 1497, 1508, 1532, 1612, 1648, 1794, 2173, 3043, 3046, 3054, 3074, 3088, 3097, 3104, 3125, 3135, 3137, 3170, 3175, 3191, 3194, 3463
Zero-point energy: 159.5 kcal/mol
Entropy at 298.15 K (vibrations below 60 cm^-1 counted as 60): 531.3 J/(mol K)
Rotational constants (GHz): 0.731, 0.428, 0.350